## Tautomers, calculated (gas phase, 298.15 K, from a machine-learned potential, ±0.4 kcal/mol)

{"tautomer_a": "C#Cc1cc(=S)[nH][nH]1", "tautomer_b": "C#Cc1cc(S)[nH]n1", "delta_h_a_to_b_kcal_per_mol": -12.2, "delta_g_a_to_b_kcal_per_mol": -12.7, "b_at_equilibrium": ">99"}
{"tautomer_a": "C#CC1=NN=C(S)C1", "tautomer_b": "C#Cc1cc(S)[nH]n1", "delta_h_a_to_b_kcal_per_mol": -17.4, "delta_g_a_to_b_kcal_per_mol": -17.4, "b_at_equilibrium": ">99"}
{"tautomer_a": "C#CC1=NNC(=S)C1", "tautomer_b": "C#Cc1cc(S)[nH]n1", "delta_h_a_to_b_kcal_per_mol": -7.9, "delta_g_a_to_b_kcal_per_mol": -8.2, "b_at_equilibrium": ">99"}
{"tautomer_a": "C#Cc1cc(S)n[nH]1", "tautomer_b": "C#Cc1cc(S)[nH]n1", "delta_h_a_to_b_kcal_per_mol": 0.7, "delta_g_a_to_b_kcal_per_mol": 0.8, "b_at_equilibrium": 20}
{"tautomer_a": "CN1CCCC1=C(O)O", "tautomer_b": "CN1CCCC1C(=O)O", "delta_h_a_to_b_kcal_per_mol": -26.2, "delta_g_a_to_b_kcal_per_mol": -25.7, "b_at_equilibrium": ">99"}
{"tautomer_a": "NCC1=C(O)NC1", "tautomer_b": "NCC1CNC1=O", "delta_h_a_to_b_kcal_per_mol": -30.2, "delta_g_a_to_b_kcal_per_mol": -30.3, "b_at_equilibrium": ">99"}
{"tautomer_a": "NCC1CN=C1O", "tautomer_b": "NCC1CNC1=O", "delta_h_a_to_b_kcal_per_mol": -17.0, "delta_g_a_to_b_kcal_per_mol": -17.0, "b_at_equilibrium": ">99"}
{"tautomer_a": "OC(O)=CF", "tautomer_b": "O=C(O)CF", "delta_h_a_to_b_kcal_per_mol": -25.5, "delta_g_a_to_b_kcal_per_mol": -24.7, "b_at_equilibrium": ">99"}
{"tautomer_a": "CN(C)C1NC1=C(O)O", "tautomer_b": "CN(C)C1NC1C(=O)O", "delta_h_a_to_b_kcal_per_mol": -39.6, "delta_g_a_to_b_kcal_per_mol": -38.5, "b_at_equilibrium": ">99"}
{"tautomer_a": "CC(C)CC(O)=CC=O", "tautomer_b": "CC(C)CC(=O)CC=O", "delta_h_a_to_b_kcal_per_mol": 4.8, "delta_g_a_to_b_kcal_per_mol": 3.6, "b_at_equilibrium": "<1"}
{"tautomer_a": "CC(C)C=C(O)C=CO", "tautomer_b": "CC(C)CC(=O)CC=O", "delta_h_a_to_b_kcal_per_mol": -11.8, "delta_g_a_to_b_kcal_per_mol": -12.4, "b_at_equilibrium": ">99"}
{"tautomer_a": "CC(C)C=C(O)CC=O", "tautomer_b": "CC(C)CC(=O)CC=O", "delta_h_a_to_b_kcal_per_mol": -8.9, "delta_g_a_to_b_kcal_per_mol": -9.1, "b_at_equilibrium": ">99"}
{"tautomer_a": "CC(C)CC(=O)C=CO", "tautomer_b": "CC(C)CC(=O)CC=O", "delta_h_a_to_b_kcal_per_mol": 4.8, "delta_g_a_to_b_kcal_per_mol": 3.6, "b_at_equilibrium": "<1"}
{"tautomer_a": "CC(=CC(=O)O)NO", "tautomer_b": "CC(CC(=O)O)=NO", "delta_h_a_to_b_kcal_per_mol": -6.4, "delta_g_a_to_b_kcal_per_mol": -7.4, "b_at_equilibrium": ">99"}
{"tautomer_a": "CC(CC(=O)O)N=O", "tautomer_b": "CC(CC(=O)O)=NO", "delta_h_a_to_b_kcal_per_mol": -17.0, "delta_g_a_to_b_kcal_per_mol": -17.2, "b_at_equilibrium": ">99"}
{"tautomer_a": "CC(C=C(O)O)N=O", "tautomer_b": "CC(CC(=O)O)=NO", "delta_h_a_to_b_kcal_per_mol": -38.4, "delta_g_a_to_b_kcal_per_mol": -39.6, "b_at_equilibrium": ">99"}
{"tautomer_a": "CC(C=C(O)O)=NO", "tautomer_b": "CC(CC(=O)O)=NO", "delta_h_a_to_b_kcal_per_mol": -12.5, "delta_g_a_to_b_kcal_per_mol": -13.4, "b_at_equilibrium": ">99"}
{"tautomer_a": "O=C=CC=[N+]([O-])O", "tautomer_b": "O=C=CC[N+](=O)[O-]", "delta_h_a_to_b_kcal_per_mol": -4.2, "delta_g_a_to_b_kcal_per_mol": -4.8, "b_at_equilibrium": ">99"}
{"tautomer_a": "[O-][N+](O)=CC#CO", "tautomer_b": "O=C=CC[N+](=O)[O-]", "delta_h_a_to_b_kcal_per_mol": -39.5, "delta_g_a_to_b_kcal_per_mol": -38.3, "b_at_equilibrium": ">99"}